**Bond strengths (computed, isolated molecules, 298.15 K, from a machine-learned potential, ±0.02 eV)**

**C=C(C)C(=O)CCC(=O)Cl**

| bond | radicals formed | bond dissociation enthalpy (eV) |
| --- | --- | --- |
| C-C | [CH2]C(=O)C(=C)C + [CH2]C(=O)Cl | 3.533 |
| C-C | C=C(C)[C]=O + [CH2]CC(=O)Cl | 3.678 |
| C-Cl | C=C(C)C(=O)CC[C]=O + [Cl] | 3.689 |
| C-C | [CH2]CC(=O)C(=C)C + O=[C]Cl | 3.823 |
| C-H | [CH2]C(=C)C(=O)CCC(=O)Cl + [H] | 3.904 |
| C-H | C=C(C)C(=O)[CH]CC(=O)Cl + [H] | 4.083 |
| C-H | C=C(C)C(=O)C[CH]C(=O)Cl + [H] | 4.086 |
| C-C | C=[C]C + O=[C]CCC(=O)Cl | 4.141 |
| C-C | C=[C]C(=O)CCC(=O)Cl + [CH3] | 4.356 |
| C-H | [CH]=C(C)C(=O)CCC(=O)Cl + [H] | 4.808 |

**Nc1cccc(C(=O)NCC(F)(F)F)c1**

| bond | radicals formed | bond dissociation enthalpy (eV) |
| --- | --- | --- |
| N-H | [NH]c1cccc(C(=O)NCC(F)(F)F)c1 + [H] | 3.991 |
| C-C | [CH2]NC(=O)c1cccc(N)c1 + F[C](F)F | 4.004 |
| C-H | Nc1cccc(C(=O)N[CH]C(F)(F)F)c1 + [H] | 4.078 |
| C-N | [NH]C(=O)c1cccc(N)c1 + [CH2]C(F)(F)F | 4.151 |
| C-N | Nc1cccc([C]=O)c1 + [NH]CC(F)(F)F | 4.209 |
| C-C | Nc1c[c]ccc1 + O=[C]NCC(F)(F)F | 4.462 |
| C-N | [NH2] + O=C(NCC(F)(F)F)c1c[c]ccc1 | 4.560 |
| N-H | Nc1cccc(C(=O)[N]CC(F)(F)F)c1 + [H] | 4.657 |
| C-H | Nc1cc[c]c(C(=O)NCC(F)(F)F)c1 + [H] | 4.854 |
| C-H | Nc1[c]c(C(=O)NCC(F)(F)F)ccc1 + [H] | 4.865 |
| C-H | Nc1c[c]cc(C(=O)NCC(F)(F)F)c1 + [H] | 4.894 |
| C-H | Nc1[c]ccc(C(=O)NCC(F)(F)F)c1 + [H] | 4.922 |
| C-F | Nc1cccc(C(=O)NC[C](F)F)c1 + [F] | 5.548 |

**FC(F)(F)c1ccc(Cc2ccccc2)[nH]1**

| bond | radicals formed | bond dissociation enthalpy (eV) |
| --- | --- | --- |
| C-H | FC(F)(F)c1ccc([CH]c2ccccc2)[nH]1 + [H] | 3.511 |
| C-C | [CH2]c1ccc(C(F)(F)F)[nH]1 + [c]1ccccc1 | 3.879 |
| N-H | FC(F)(F)C1=CC=C(Cc2ccccc2)[N]1 + [H] | 4.093 |
| C-C | FC(F)(F)c1cc[c][nH]1 + [CH2]c1ccccc1 | 4.333 |
| C-H | FC(F)(F)c1ccc(Cc2[c]cccc2)[nH]1 + [H] | 4.889 |
| C-H | FC(F)(F)c1ccc(Cc2c[c]ccc2)[nH]1 + [H] | 4.889 |
| C-H | FC(F)(F)c1ccc(Cc2cc[c]cc2)[nH]1 + [H] | 4.904 |
| C-C | F[C](F)F + [c]1ccc(Cc2ccccc2)[nH]1 | 5.112 |
| C-F | [F] + F[C](F)c1ccc(Cc2ccccc2)[nH]1 | 5.179 |
| C-H | FC(F)(F)c1c[c]c(Cc2ccccc2)[nH]1 + [H] | 5.201 |
| C-H | FC(F)(F)c1[c]cc(Cc2ccccc2)[nH]1 + [H] | 5.214 |

**NNC(B(O)O)(c1nnsn1)S(N)(=O)=O**

| bond | radicals formed | bond dissociation enthalpy (eV) |
| --- | --- | --- |
| C-S | NN[C](B(O)O)c1nnsn1 + N[S](=O)=O | 1.948 |
| C-N | [NH]N + NS(=O)(=O)[C](B(O)O)c1nnsn1 | 2.368 |
| N-N | [NH2] + [NH]C(B(O)O)(c1nnsn1)S(N)(=O)=O | 2.861 |
| N-S | NNC(B(O)O)(c1nnsn1)[S](=O)=O + [NH2] | 3.412 |
| N-H | N[N]C(B(O)O)(c1nnsn1)S(N)(=O)=O + [H] | 3.498 |
| N-H | [NH]NC(B(O)O)(c1nnsn1)S(N)(=O)=O + [H] | 3.649 |
| C-B | NN[C](c1nnsn1)S(N)(=O)=O + O[B]O | 3.794 |
| C-C | NN[C](B(O)O)S(N)(=O)=O + [c]1nnsn1 | 3.853 |
| N-H | [NH]S(=O)(=O)C(NN)(B(O)O)c1nnsn1 + [H] | 4.750 |
| O-H | NNC(B([O])O)(c1nnsn1)S(N)(=O)=O + [H] | 5.155 |
| B-O | NNC([B]O)(c1nnsn1)S(N)(=O)=O + [OH] | 6.597 |

**COC(c1ccccc1)N(C)C**

| bond | radicals formed | bond dissociation enthalpy (eV) |
| --- | --- | --- |
| C-N | CO[CH]c1ccccc1 + C[N]C | 2.963 |
| C-O | C[O] + CN(C)[CH]c1ccccc1 | 3.226 |
| C-N | C[N]C(OC)c1ccccc1 + [CH3] | 3.465 |
| C-O | [CH3] + CN(C)C([O])c1ccccc1 | 3.610 |
| C-H | CO[C](c1ccccc1)N(C)C + [H] | 3.737 |
| C-H | [CH2]N(C)C(OC)c1ccccc1 + [H] | 3.987 |
| C-H | [CH2]OC(c1ccccc1)N(C)C + [H] | 4.159 |
| C-C | CO[CH]N(C)C + [c]1ccccc1 | 4.208 |
| C-H | COC(c1c[c]ccc1)N(C)C + [H] | 4.878 |
| C-H | COC(c1cc[c]cc1)N(C)C + [H] | 4.890 |
| C-H | COC(c1[c]cccc1)N(C)C + [H] | 4.902 |

**CC(C)C1CCCC1C=O**

| bond | radicals formed | bond dissociation enthalpy (eV) |
| --- | --- | --- |
| C-C | CC(C)C1[CH]CCC1 + [CH]=O | 3.514 |
| C-C | C[CH]C + O=CC1[CH]CCC1 | 3.676 |
| C-H | CC(C)C1CCC[C]1C=O + [H] | 3.764 |
| C-C | [CH3] + C[CH]C1CCCC1C=O | 3.824 |
| C-H | CC(C)C1CCCC1[C]=O + [H] | 3.864 |
| C-H | CC(C)[C]1CCCC1C=O + [H] | 4.126 |
| C-H | CC(C)C1CC[CH]C1C=O + [H] | 4.183 |
| C-H | CC(C)C1C[CH]CC1C=O + [H] | 4.206 |
| C-H | C[C](C)C1CCCC1C=O + [H] | 4.217 |
| C-H | CC(C)C1[CH]CCC1C=O + [H] | 4.226 |
| C-H | [CH2]C(C)C1CCCC1C=O + [H] | 4.419 |

**O=S(=O)(CSc1cn(C=Cn2cccn2)nn1)Nc1nccnn1**

| bond | radicals formed | bond dissociation enthalpy (eV) |
| --- | --- | --- |
| C-S | [CH2]S(=O)(=O)Nc1nccnn1 + [S]c1cn(C=Cn2cccn2)nn1 | 3.133 |
| N-S | O=[S](=O)CSc1cn(C=Cn2cccn2)nn1 + [NH]c1nccnn1 | 3.188 |
| C-S | O=[S](=O)Nc1nccnn1 + [CH2]Sc1cn(C=Cn2cccn2)nn1 | 3.219 |
| C-H | O=S(=O)([CH]Sc1cn(C=Cn2cccn2)nn1)Nc1nccnn1 + [H] | 4.158 |
| C-S | O=S(=O)(C[S])Nc1nccnn1 + [c]1cn(C=Cn2cccn2)nn1 | 4.275 |
| C-N | O=S(=O)(CSC1=C[N]N=N1)Nc1nccnn1 + [CH]=Cn1cccn1 | 4.358 |
| C-H | O=S(=O)(CSc1cn(C=Cn2cccn2)nn1)Nc1n[c]cnn1 + [H] | 4.604 |
| N-H | O=S(=O)(CSc1cn(C=Cn2cccn2)nn1)[N]c1nccnn1 + [H] | 4.644 |
| C-H | O=S(=O)(CSc1cn(C=[C]n2cccn2)nn1)Nc1nccnn1 + [H] | 4.810 |
| C-N | [CH]=Cn1cc(SCS(=O)(=O)Nc2nccnn2)nn1 + C1=C[N]N=C1 | 4.821 |
| C-N | [NH]S(=O)(=O)CSc1cn(C=Cn2cccn2)nn1 + [c]1nccnn1 | 4.826 |
| C-H | O=S(=O)(CSc1cn(C=Cn2cccn2)nn1)Nc1nc[c]nn1 + [H] | 4.829 |
| C-H | O=S(=O)(CSc1cn([C]=Cn2cccn2)nn1)Nc1nccnn1 + [H] | 4.882 |
| C-H | O=S(=O)(CSc1cn(C=Cn2cc[c]n2)nn1)Nc1nccnn1 + [H] | 5.098 |
| C-H | O=S(=O)(CSc1cn(C=Cn2[c]ccn2)nn1)Nc1nccnn1 + [H] | 5.230 |
| C-H | O=S(=O)(CSc1[c]n(C=Cn2cccn2)nn1)Nc1nccnn1 + [H] | 5.231 |
| C-H | O=S(=O)(CSc1cn(C=Cn2c[c]cn2)nn1)Nc1nccnn1 + [H] | 5.251 |

**CC(C)(C)N1CCN(S)CC1**

| bond | radicals formed | bond dissociation enthalpy (eV) |
| --- | --- | --- |
| N-S | CC(C)(C)N1CC[N]CC1 + [SH] | 2.749 |
| S-H | CC(C)(C)N1CCN([S])CC1 + [H] | 3.065 |
| C-N | C[C](C)C + SN1CC[N]CC1 | 3.329 |
| C-C | [CH3] + C[C](C)N1CCN(S)CC1 | 3.522 |
| C-H | CC(C)(C)N1[CH]CN(S)CC1 + [H] | 3.995 |
| C-H | CC(C)(C)N1C[CH]N(S)CC1 + [H] | 4.113 |
| C-H | [CH2]C(C)(C)N1CCN(S)CC1 + [H] | 4.420 |